**Conformers of C#CC[C@@H](C=C)S/C=C\C1CC1, computed (isolated molecules, atoms numbered as in the SMILES, hydrogens last, ±0.1 kcal/mol)**

| conformer | shape | ΔE (kcal/mol) |
| --- | --- | --- |
| 1 | C2-C3-C4-C5 65°; C3-C4-C5-C6 -126°; C3-C4-S7-C8 175°; C4-S7-C8-C9 -153°; C8-C9-C10-C11 152° | 0.00 |
| 2 | C2-C3-C4-C5 173°; C3-C4-C5-C6 12°; C3-C4-S7-C8 -63°; C4-S7-C8-C9 124°; C8-C9-C10-C11 -149° | 0.22 |
| 3 | C2-C3-C4-C5 173°; C3-C4-C5-C6 9°; C3-C4-S7-C8 -64°; C4-S7-C8-C9 153°; C8-C9-C10-C11 -55° | 1.82 |
| 4 | C2-C3-C4-C5 66°; C3-C4-C5-C6 7°; C3-C4-S7-C8 -68°; C4-S7-C8-C9 164°; C8-C9-C10-C11 -60° | 1.95 |
| 5 | C2-C3-C4-C5 -59°; C3-C4-C5-C6 -123°; C3-C4-S7-C8 171°; C4-S7-C8-C9 -178°; C8-C9-C10-C11 146° | 2.13 |